## Bonds broken and formed, calculated (isolated molecules, 298.15 K, bond dissociation enthalpies in kJ/mol, machine-learned potential, ±2 kJ/mol)

CC(Cl)CC(N)=O + CCl → CCC(C)Cl + NC(=O)Cl; broken C-C in CC(Cl)CC(N)=O 363.7, C-Cl in CCl 349.7; formed C-C in CCC(C)Cl 375.6, C-Cl in NC(=O)Cl 353.2; ΔH 713.4 - 728.8 = -15.4 kJ/mol